Conformers (calculated, isolated molecules, atoms numbered as in the SMILES, hydrogens last, machine-learned potential, ±0.4 kJ/mol):

CNc1cc(S(=O)(=O)[C@]2(CP(C)C)CCCN2)nc(NN)n1:

| conformer | shape | relative energy (kJ/mol) |
| --- | --- | --- |
| 1 | C1-N2-C3-C4 179°; C4-C5-S6-O7 -115°; C5-S6-C9-C10 -55°; S6-C9-C10-P11 179°; C9-C10-P11-C12 167°; hydrogen bond N17-H···N18 2.21 Å | 0.0 |
| 2 | C1-N2-C3-C4 177°; C4-C5-S6-O7 24°; C5-S6-C9-C10 -53°; S6-C9-C10-P11 132°; C9-C10-P11-C12 75°; hydrogen bond N17-H···N18 2.20 Å | 1.6 |
| 3 | C1-N2-C3-C4 -3°; C4-C5-S6-O7 124°; C5-S6-C9-C10 43°; S6-C9-C10-P11 169°; C9-C10-P11-C12 169° | 3.2 |
| 4 | C1-N2-C3-C4 177°; C4-C5-S6-O7 -125°; C5-S6-C9-C10 71°; S6-C9-C10-P11 176°; C9-C10-P11-C12 166° | 8.6 |
| 5 | C1-N2-C3-C4 2°; C4-C5-S6-O7 -124°; C5-S6-C9-C10 -159°; S6-C9-C10-P11 -68°; C9-C10-P11-C12 93° | 17.3 |

C=C[C@H](OC/C=C/NC(C)=O)C(=O)OC:

| conformer | shape | relative energy (kJ/mol) |
| --- | --- | --- |
| 1 | C1-C2-C3-O4 0°; C2-C3-O4-C5 166°; C3-O4-C5-C6 174°; O4-C5-C6-C7 116°; C6-C7-N8-C9 180° | 0.0 |
| 2 | C1-C2-C3-O4 0°; C2-C3-O4-C5 167°; C3-O4-C5-C6 -178°; O4-C5-C6-C7 -116°; C6-C7-N8-C9 -179° | 2.1 |
| 3 | C1-C2-C3-O4 -134°; C2-C3-O4-C5 172°; C3-O4-C5-C6 175°; O4-C5-C6-C7 117°; C6-C7-N8-C9 180° | 2.7 |
| 4 | C1-C2-C3-O4 -2°; C2-C3-O4-C5 157°; C3-O4-C5-C6 -81°; O4-C5-C6-C7 -9°; C6-C7-N8-C9 -178° | 5.1 |
| 5 | C1-C2-C3-O4 -2°; C2-C3-O4-C5 163°; C3-O4-C5-C6 174°; O4-C5-C6-C7 -8°; C6-C7-N8-C9 0° | 8.1 |

C[Si](C)(C)c1nccnc1C(=O)Nc1occc1Cl:

| conformer | shape | relative energy (kJ/mol) |
| --- | --- | --- |
| 1 | C1-Si2-C5-N6 118°; N9-C10-C11-O12 177°; C10-C11-N13-C14 -177°; C11-N13-C14-O15 -119° | 0.0 |
| 2 | C1-Si2-C5-N6 -110°; N9-C10-C11-O12 172°; C10-C11-N13-C14 -177°; C11-N13-C14-O15 -122° | 0.0 |
| 3 | C1-Si2-C5-N6 117°; N9-C10-C11-O12 178°; C10-C11-N13-C14 179°; C11-N13-C14-O15 84° | 1.5 |
| 4 | C1-Si2-C5-N6 116°; N9-C10-C11-O12 -180°; C10-C11-N13-C14 -180°; C11-N13-C14-O15 -1° | 5.8 |

CN(O)c1nc(CO)nn1C=O:

| conformer | shape | relative energy (kJ/mol) |
| --- | --- | --- |
| 1 | C1-N2-O3-H16 -145°; C1-N2-C4-N5 10°; N5-C6-C7-O8 47°; C6-C7-O8-H19 -49°; N9-N10-C11-O12 172°; hydrogen bond O3-H···O12 1.87 Å | 0.0 |
| 2 | C1-N2-O3-H16 145°; C1-N2-C4-N5 -10°; N5-C6-C7-O8 -174°; C6-C7-O8-H19 -24°; N9-N10-C11-O12 -173°; hydrogen bond O3-H···O12 1.87 Å; hydrogen bond O8-H···N9 2.22 Å | 0.9 |
| 3 | C1-N2-O3-H16 145°; C1-N2-C4-N5 -10°; N5-C6-C7-O8 -69°; C6-C7-O8-H19 169°; N9-N10-C11-O12 -173°; hydrogen bond O3-H···O12 1.88 Å | 10.3 |
| 4 | C1-N2-O3-H16 -126°; C1-N2-C4-N5 126°; N5-C6-C7-O8 -173°; C6-C7-O8-H19 -22°; N9-N10-C11-O12 174°; hydrogen bond O3-H···N5 1.95 Å; hydrogen bond O8-H···N9 2.21 Å | 21.2 |

C#C[C@]12NCC[C@H]1[C@H](C)[C@@]1(C(=O)OC)C[C@@H](C(F)(F)F)[C@@H]21:

| conformer | shape | relative energy (kJ/mol) |
| --- | --- | --- |
| 1 | C8-C10-C11-O12 105°; C10-C11-O13-C14 176°; C15-C16-C17-F18 21° | 0.0 |
| 2 | C8-C10-C11-O12 -90°; C10-C11-O13-C14 -176°; C15-C16-C17-F18 141° | 0.3 |

C#C[C@]12NCC[C@@H]1[C@H](C)[C@@]1(C(=O)OC)C[C@H](C(F)(F)F)[C@@H]21:

| conformer | shape | relative energy (kJ/mol) |
| --- | --- | --- |
| 1 | C8-C10-C11-O12 -103°; C10-C11-O13-C14 -178°; C15-C16-C17-F18 70° | 0.0 |
| 2 | C8-C10-C11-O12 83°; C10-C11-O13-C14 177°; C15-C16-C17-F18 -171° | 0.1 |
| 3 | C8-C10-C11-O12 82°; C10-C11-O13-C14 177°; C15-C16-C17-F18 -51° | 18.0 |
| 4 | C8-C10-C11-O12 -105°; C10-C11-O13-C14 -178°; C15-C16-C17-F18 -52° | 18.6 |